Calculated acidities (isolated molecules, 298.15 K, from a machine-learned potential, ±0.02 eV)

**C=CCC=NC(=O)CP(C)C**

{"ion_formed": "C=CCC=NC(=O)[CH-]P(C)C", "atom": "C", "deprotonation_enthalpy_ev": 15.220}

**NCc1c[nH]c2cc(CO)ccc12**

{"ion_formed": "NCc1c[n-]c2cc(CO)ccc12", "atom": "N", "deprotonation_enthalpy_ev": 14.860}
{"ion_formed": "NCc1c[nH]c2cc(C[O-])ccc12", "atom": "O", "deprotonation_enthalpy_ev": 15.952}
{"ion_formed": "[NH-]Cc1c[nH]c2cc(CO)ccc12", "atom": "N", "deprotonation_enthalpy_ev": 16.971}

**NC(=O)C=CCNc1c(OC(F)(F)F)cc(O)cc1B(O)O**

{"ion_formed": "NC(=O)C=CCNc1c(OC(F)(F)F)cc([O-])cc1B(O)O", "atom": "O", "deprotonation_enthalpy_ev": 14.319}
{"ion_formed": "[NH-]C(=O)C=CCNc1c(OC(F)(F)F)cc(O)cc1B(O)O", "atom": "N", "deprotonation_enthalpy_ev": 14.814}
{"ion_formed": "NC(=O)C=CCNc1c(OC(F)(F)F)cc(O)cc1B([O-])O", "atom": "O", "deprotonation_enthalpy_ev": 14.850}

**CC(C)C(O)C(=O)OCCc1ccccc1**

{"ion_formed": "CC(C)C([O-])C(=O)OCCc1ccccc1", "atom": "O", "deprotonation_enthalpy_ev": 15.968}
{"ion_formed": "CC(C)[C-](O)C(=O)OCCc1ccccc1", "atom": "C", "deprotonation_enthalpy_ev": 15.993}

**CC(Nc1ccccc1)C1OCCc2ccccc21**

{"ion_formed": "CC([N-]c1ccccc1)C1OCCc2ccccc21", "atom": "N", "deprotonation_enthalpy_ev": 15.600}

**CCC(=O)C=CC(O)CO**

{"ion_formed": "C[CH-]C(=O)C=CC(O)CO", "atom": "C", "deprotonation_enthalpy_ev": 14.982}
{"ion_formed": "CCC(=O)C=CC([O-])CO", "atom": "O", "deprotonation_enthalpy_ev": 15.302}
{"ion_formed": "CCC(=O)C=CC(O)C[O-]", "atom": "O", "deprotonation_enthalpy_ev": 15.339}

**N=C(CF)c1ccc(N)cc1**

{"ion_formed": "N=C(CF)c1ccc([NH-])cc1", "atom": "N", "deprotonation_enthalpy_ev": 15.358}